## Reaction thermochemistry (computed, gas phase, 298.15 K, from a machine-learned potential, ±0.03 eV)

reaction: type | ΔH (eV) | ΔG (eV)
CC(O)CP(=O)(O)O + methane, C ⇌ ethane, CC + O=P(O)(O)CCO: exchange of groups with methane | 0.308 | 0.265
CC(O)CP(=O)(O)O + chlorine, ClCl ⇌ CC(O)C(Cl)P(=O)(O)O + hydrogen chloride, Cl: chlorination of a saturated carbon | -1.081 | -1.038
CC(O)CP(=O)(O)O + chlorine, ClCl ⇌ O=P(O)(O)CC(O)CCl + hydrogen chloride, Cl: chlorination of a saturated carbon | -1.244 | -1.218
CC(O)CP(=O)(O)O ⇌ CC(=O)CP(=O)(O)O + hydrogen, [H][H]: loss of hydrogen from the alcohol | 0.631 | 0.232
CCC(O)CC(=O)O + chlorine, ClCl ⇌ CCC(O)(Cl)CC(=O)O + hydrogen chloride, Cl: chlorination of a saturated carbon | -1.503 | -1.451
CCC(O)CC(=O)O + chlorine, ClCl ⇌ CC(Cl)C(O)CC(=O)O + hydrogen chloride, Cl: chlorination of a saturated carbon | -1.329 | -1.291
CCC(O)CC(=O)O ⇌ CCC=CC(=O)O + water, O: loss of water | 0.494 | -0.002
CCC(O)CC(=O)O ⇌ CC=CCC(=O)O + water, O: loss of water | 0.559 | 0.036